Bond strengths, calculated (gas phase, 298.15 K, ±2 kJ/mol):

CC(=O)OCC=CCC#N

{"bond": "C-H", "radicals_formed": "CC(=O)OC[C]=CCC#N + [H]", "bond_dissociation_enthalpy_kj_per_mol": 465.7}
{"bond": "C-H", "radicals_formed": "CC(=O)OCC=[C]CC#N + [H]", "bond_dissociation_enthalpy_kj_per_mol": 462.8}
{"bond": "C-C", "radicals_formed": "[CH2]C=CCOC(C)=O + [C]#N", "bond_dissociation_enthalpy_kj_per_mol": 442.7}
{"bond": "C-C", "radicals_formed": "[CH2]OC(C)=O + [CH]=CCC#N", "bond_dissociation_enthalpy_kj_per_mol": 424.0}
{"bond": "C-H", "radicals_formed": "[CH2]C(=O)OCC=CCC#N + [H]", "bond_dissociation_enthalpy_kj_per_mol": 416.9}
{"bond": "C-O", "radicals_formed": "C[C]=O + N#CCC=CC[O]", "bond_dissociation_enthalpy_kj_per_mol": 416.4}
{"bond": "C-C", "radicals_formed": "[CH3] + N#CCC=CCO[C]=O", "bond_dissociation_enthalpy_kj_per_mol": 395.7}
{"bond": "C-C", "radicals_formed": "[CH]=CCOC(C)=O + [CH2]C#N", "bond_dissociation_enthalpy_kj_per_mol": 395.6}
{"bond": "C-H", "radicals_formed": "CC(=O)O[CH]C=CCC#N + [H]", "bond_dissociation_enthalpy_kj_per_mol": 350.4}
{"bond": "C-H", "radicals_formed": "CC(=O)OCC=C[CH]C#N + [H]", "bond_dissociation_enthalpy_kj_per_mol": 341.6}
{"bond": "C-O", "radicals_formed": "CC([O])=O + [CH2]C=CCC#N", "bond_dissociation_enthalpy_kj_per_mol": 309.9}

C=CC(Cc1ccccc1)N=C=O

{"bond": "C-H", "radicals_formed": "C=CC(Cc1cc[c]cc1)N=C=O + [H]", "bond_dissociation_enthalpy_kj_per_mol": 472.9}
{"bond": "C-H", "radicals_formed": "C=CC(Cc1c[c]ccc1)N=C=O + [H]", "bond_dissociation_enthalpy_kj_per_mol": 471.3}
{"bond": "C-H", "radicals_formed": "[CH]=CC(Cc1ccccc1)N=C=O + [H]", "bond_dissociation_enthalpy_kj_per_mol": 470.4}
{"bond": "C-H", "radicals_formed": "C=CC(Cc1[c]cccc1)N=C=O + [H]", "bond_dissociation_enthalpy_kj_per_mol": 469.8}
{"bond": "C-H", "radicals_formed": "C=[C]C(Cc1ccccc1)N=C=O + [H]", "bond_dissociation_enthalpy_kj_per_mol": 457.1}
{"bond": "C-C", "radicals_formed": "[CH2]C(C=C)N=C=O + [c]1ccccc1", "bond_dissociation_enthalpy_kj_per_mol": 442.2}
{"bond": "C-C", "radicals_formed": "[CH]=C + O=C=N[CH]Cc1ccccc1", "bond_dissociation_enthalpy_kj_per_mol": 394.0}
{"bond": "C-H", "radicals_formed": "C=CC([CH]c1ccccc1)N=C=O + [H]", "bond_dissociation_enthalpy_kj_per_mol": 383.4}
{"bond": "C-N", "radicals_formed": "C=C[CH]Cc1ccccc1 + [N]=C=O", "bond_dissociation_enthalpy_kj_per_mol": 331.3}
{"bond": "C-H", "radicals_formed": "C=C[C](Cc1ccccc1)N=C=O + [H]", "bond_dissociation_enthalpy_kj_per_mol": 330.7}
{"bond": "C-C", "radicals_formed": "C=C[CH]N=C=O + [CH2]c1ccccc1", "bond_dissociation_enthalpy_kj_per_mol": 251.6}

OCCC(O)CF

{"bond": "C-F", "radicals_formed": "[CH2]C(O)CCO + [F]", "bond_dissociation_enthalpy_kj_per_mol": 478.6}
{"bond": "O-H", "radicals_formed": "[O]C(CF)CCO + [H]", "bond_dissociation_enthalpy_kj_per_mol": 456.5}
{"bond": "O-H", "radicals_formed": "[O]CCC(O)CF + [H]", "bond_dissociation_enthalpy_kj_per_mol": 443.1}
{"bond": "C-H", "radicals_formed": "OCCC(O)[CH]F + [H]", "bond_dissociation_enthalpy_kj_per_mol": 425.7}
{"bond": "C-H", "radicals_formed": "OC[CH]C(O)CF + [H]", "bond_dissociation_enthalpy_kj_per_mol": 421.7}
{"bond": "C-O", "radicals_formed": "OCC[CH]CF + [OH]", "bond_dissociation_enthalpy_kj_per_mol": 403.8}
{"bond": "C-O", "radicals_formed": "[OH] + [CH2]CC(O)CF", "bond_dissociation_enthalpy_kj_per_mol": 401.4}
{"bond": "C-H", "radicals_formed": "O[CH]CC(O)CF + [H]", "bond_dissociation_enthalpy_kj_per_mol": 392.2}
{"bond": "C-H", "radicals_formed": "OCC[C](O)CF + [H]", "bond_dissociation_enthalpy_kj_per_mol": 389.9}
{"bond": "C-C", "radicals_formed": "[CH2]O + [CH2]C(O)CF", "bond_dissociation_enthalpy_kj_per_mol": 372.2}
{"bond": "C-C", "radicals_formed": "[CH2]CO + O[CH]CF", "bond_dissociation_enthalpy_kj_per_mol": 371.4}
{"bond": "C-C", "radicals_formed": "O[CH]CCO + [CH2]F", "bond_dissociation_enthalpy_kj_per_mol": 369.1}

N#CC=S

{"bond": "C-C", "radicals_formed": "[C]#N + [CH]=S", "bond_dissociation_enthalpy_kj_per_mol": 455.3}
{"bond": "C-H", "radicals_formed": "N#C[C]=S + [H]", "bond_dissociation_enthalpy_kj_per_mol": 370.0}

NC(=O)c1ccc(O)s1

{"bond": "C-H", "radicals_formed": "NC(=O)c1c[c]c(O)s1 + [H]", "bond_dissociation_enthalpy_kj_per_mol": 487.2}
{"bond": "C-H", "radicals_formed": "NC(=O)c1[c]cc(O)s1 + [H]", "bond_dissociation_enthalpy_kj_per_mol": 477.6}
{"bond": "C-O", "radicals_formed": "NC(=O)c1cc[c]s1 + [OH]", "bond_dissociation_enthalpy_kj_per_mol": 465.9}
{"bond": "N-H", "radicals_formed": "[NH]C(=O)c1ccc(O)s1 + [H]", "bond_dissociation_enthalpy_kj_per_mol": 459.1}
{"bond": "C-C", "radicals_formed": "N[C]=O + Oc1cc[c]s1", "bond_dissociation_enthalpy_kj_per_mol": 447.2}
{"bond": "C-N", "radicals_formed": "[NH2] + O=[C]c1ccc(O)s1", "bond_dissociation_enthalpy_kj_per_mol": 401.8}
{"bond": "O-H", "radicals_formed": "NC(=O)c1ccc([O])s1 + [H]", "bond_dissociation_enthalpy_kj_per_mol": 295.8}

C=C(COC=CBr)Cc1ccccc1

{"bond": "C-H", "radicals_formed": "C=C(COC=CBr)Cc1cc[c]cc1 + [H]", "bond_dissociation_enthalpy_kj_per_mol": 471.9}
{"bond": "C-H", "radicals_formed": "C=C(COC=CBr)Cc1[c]cccc1 + [H]", "bond_dissociation_enthalpy_kj_per_mol": 471.2}
{"bond": "C-H", "radicals_formed": "C=C(COC=CBr)Cc1c[c]ccc1 + [H]", "bond_dissociation_enthalpy_kj_per_mol": 470.5}
{"bond": "C-H", "radicals_formed": "[CH]=C(COC=CBr)Cc1ccccc1 + [H]", "bond_dissociation_enthalpy_kj_per_mol": 467.9}
{"bond": "C-H", "radicals_formed": "C=C(COC=[C]Br)Cc1ccccc1 + [H]", "bond_dissociation_enthalpy_kj_per_mol": 463.9}
{"bond": "C-H", "radicals_formed": "C=C(CO[C]=CBr)Cc1ccccc1 + [H]", "bond_dissociation_enthalpy_kj_per_mol": 446.8}
{"bond": "C-O", "radicals_formed": "C=C(C[O])Cc1ccccc1 + [CH]=CBr", "bond_dissociation_enthalpy_kj_per_mol": 414.0}
{"bond": "C-C", "radicals_formed": "C=[C]Cc1ccccc1 + [CH2]OC=CBr", "bond_dissociation_enthalpy_kj_per_mol": 413.6}
{"bond": "C-C", "radicals_formed": "[CH2]C(=C)COC=CBr + [c]1ccccc1", "bond_dissociation_enthalpy_kj_per_mol": 383.2}
{"bond": "C-C", "radicals_formed": "C=[C]COC=CBr + [CH2]c1ccccc1", "bond_dissociation_enthalpy_kj_per_mol": 376.2}
{"bond": "C-H", "radicals_formed": "C=C([CH]c1ccccc1)COC=CBr + [H]", "bond_dissociation_enthalpy_kj_per_mol": 357.5}
{"bond": "C-H", "radicals_formed": "C=C([CH]OC=CBr)Cc1ccccc1 + [H]", "bond_dissociation_enthalpy_kj_per_mol": 355.7}
{"bond": "C-Br", "radicals_formed": "[CH]=COCC(=C)Cc1ccccc1 + [Br]", "bond_dissociation_enthalpy_kj_per_mol": 337.0}
{"bond": "C-O", "radicals_formed": "[CH2]C(=C)Cc1ccccc1 + [O]C=CBr", "bond_dissociation_enthalpy_kj_per_mol": 208.6}

CC(=O)NCNC(=O)CS(C)(=O)=O

{"bond": "N-H", "radicals_formed": "CC(=O)NC[N]C(=O)CS(C)(=O)=O + [H]", "bond_dissociation_enthalpy_kj_per_mol": 463.0}
{"bond": "N-H", "radicals_formed": "CC(=O)[N]CNC(=O)CS(C)(=O)=O + [H]", "bond_dissociation_enthalpy_kj_per_mol": 460.7}
{"bond": "C-H", "radicals_formed": "[CH2]S(=O)(=O)CC(=O)NCNC(C)=O + [H]", "bond_dissociation_enthalpy_kj_per_mol": 437.7}
{"bond": "C-N", "radicals_formed": "CC(=O)NC[NH] + CS(=O)(=O)C[C]=O", "bond_dissociation_enthalpy_kj_per_mol": 428.0}
{"bond": "C-H", "radicals_formed": "CC(=O)NCNC(=O)[CH]S(C)(=O)=O + [H]", "bond_dissociation_enthalpy_kj_per_mol": 417.9}
{"bond": "C-H", "radicals_formed": "[CH2]C(=O)NCNC(=O)CS(C)(=O)=O + [H]", "bond_dissociation_enthalpy_kj_per_mol": 411.4}
{"bond": "C-N", "radicals_formed": "C[C]=O + CS(=O)(=O)CC(=O)NC[NH]", "bond_dissociation_enthalpy_kj_per_mol": 410.2}
{"bond": "C-N", "radicals_formed": "[CH2]NC(C)=O + CS(=O)(=O)CC([NH])=O", "bond_dissociation_enthalpy_kj_per_mol": 396.9}
{"bond": "C-N", "radicals_formed": "CC([NH])=O + [CH2]NC(=O)CS(C)(=O)=O", "bond_dissociation_enthalpy_kj_per_mol": 382.0}
{"bond": "C-C", "radicals_formed": "CC(=O)NCN[C]=O + [CH2]S(C)(=O)=O", "bond_dissociation_enthalpy_kj_per_mol": 378.2}
{"bond": "C-H", "radicals_formed": "CC(=O)N[CH]NC(=O)CS(C)(=O)=O + [H]", "bond_dissociation_enthalpy_kj_per_mol": 377.1}
{"bond": "C-C", "radicals_formed": "[CH3] + CS(=O)(=O)CC(=O)NCN[C]=O", "bond_dissociation_enthalpy_kj_per_mol": 375.4}
{"bond": "C-S", "radicals_formed": "CC(=O)NCNC(=O)C[S](=O)=O + [CH3]", "bond_dissociation_enthalpy_kj_per_mol": 304.7}
{"bond": "C-S", "radicals_formed": "[CH2]C(=O)NCNC(C)=O + C[S](=O)=O", "bond_dissociation_enthalpy_kj_per_mol": 279.9}